Isomers (calculated, gas phase, 298.15 K):

C10H7BrF3N (±3 kJ/mol)

isomer: enthalpy above the lowest of these (kJ/mol)
N#C[C@H](CBr)c1ccc(C(F)(F)F)cc1: 0
FC(F)(F)c1ccc(/N=C/C=C/Br)cc1: 72

C8H11NO3 (±2 kJ/mol)

NC(=O)[C@H]1CCC(=O)[C@H](C=O)C1: 0
NC(=O)COC(=O)/C=C/C1CC1: 96
COCc1cc(CC(C)=O)no1: 236

C12H18F4N2O5S (±1.4 kJ/mol)

C[C@]12C[C@H](OC(F)(F)F)N[C@]1(NCF)[C@@H](CCO)S[C@@H](C(=O)O)O2: 0
C[C@]12C[C@H](OC(F)(F)F)N[C@]1(NCF)[C@@H](CCO)S[C@H](C(=O)O)O2: 20
C[C@]12C[C@@H](OC(F)(F)F)N[C@]1(NCF)[C@H](CCO)S[C@@H](C(=O)O)O2: 20
C[C@]12C[C@H](OC(F)(F)F)N[C@]1(NCF)[C@H](CCO)S[C@H](C(=O)O)O2: 32

C19H21N2OPS (±4 kJ/mol)

C=C(c1cccc(NC(=O)[C@H]2Cc3cnc(C)cc3S2)c1)P(C)C: 0
C=Cc1c2cc(SC)ccc2c(C)c2cc(P(C)C)c(NO)nc12: 162

C7H9NO2S2 (±0.9 kJ/mol)

C[S@](=O)[C@H](Cc1cccs1)N=O: 0
C[S@](=O)[C@@H](Cc1cccs1)N=O: 4

C6H9OP (±0.8 kJ/mol)

CP(C)/C=C/C=C=O: 0
CP(C)/C=C\C=C=O: 1

C4H7NO2 (±0.7 kJ/mol)

C/C=C(\C)[N+](=O)[O-]: 0
C/C=C(/C)[N+](=O)[O-]: 9

C13H17FN2O4S3 (±1.4 kJ/mol)

C=Cc1c(C)noc1[C@H](C(=O)[C@H]1C[C@@](F)(SC)CS1)S(N)(=O)=O: 0
C=Cc1c(C)noc1[C@H](C(=O)[C@H]1C[C@](F)(SC)CS1)S(N)(=O)=O: 8
C=Cc1c(C)noc1[C@H](C(=O)[C@@H]1C[C@](F)(SC)CS1)S(N)(=O)=O: 12
C=Cc1c(C)noc1[C@H](C(=O)[C@@H]1C[C@@](F)(SC)CS1)S(N)(=O)=O: 13